Tautomeric equilibria (calculated, isolated molecules, 298.15 K, machine-learned potential, ±2 kJ/mol):

| tautomer A | tautomer B | ΔH (A to B) (kJ/mol) | ΔG (A to B) (kJ/mol) | B at equilibrium (%) |
| --- | --- | --- | --- | --- |
| NC=CC(F)=CO | NC=CC(F)C=O | -17 | -16 | >99 |
| N=CCC(F)=CO | NC=CC(F)C=O | -30 | -27 | >99 |
| N=CCC(F)C=O | NC=CC(F)C=O | 1 | 1 | 43 |
| CC(O)=NCCC(C)=C(O)O | CC(=O)NCCC(C)C(=O)O | -138 | -140 | >99 |
| CC(O)=NCCC(C)C(=O)O | CC(=O)NCCC(C)C(=O)O | -50 | -57 | >99 |
| CC(=O)NCCC(C)=C(O)O | CC(=O)NCCC(C)C(=O)O | -88 | -90 | >99 |
| C=C(O)NCCC(C)=C(O)O | CC(=O)NCCC(C)C(=O)O | -196 | -204 | >99 |